Computed isomers (gas phase, 298.15 K)

C11H20N6O2S (±0.3 kcal/mol):

isomer	relative enthalpy (kcal/mol)
CC(C)[C@H]1NCC[C@@H]2NCC[C@@]21S(=O)(=O)c1nn[nH]n1	0.0
CC(C)[C@H]1NCC[C@H]2NCC[C@]21S(=O)(=O)c1nn[nH]n1	0.3
CC(C)[C@H]1NCC[C@H]2NCC[C@@]21S(=O)(=O)c1nn[nH]n1	2.4
CC(C)[C@H]1NCC[C@@H]2NCC[C@]21S(=O)(=O)c1nn[nH]n1	4.6

C13H21ClN6O4 (±0.3 kcal/mol):

isomer	relative enthalpy (kcal/mol)
CN[C@H]1C[C@@](COC(=O)CN(C)C)(C(=O)Oc2nnc(Cl)[nH]2)CN1	0.0
CN[C@H]1C[C@](COC(=O)CN(C)C)(C(=O)Oc2nnc(Cl)[nH]2)CN1	1.1

C9H14N2OS2 (±0.6 kcal/mol):

isomer	relative enthalpy (kcal/mol)
CS[C@]1(Oc2ncc[nH]2)CCCCS1	0.0
CCNN(C(C)=O)c1ccc(SC)s1	16.9
CC(C)[C@H]1C[C@H](Oc2cnns2)CS1	24.1

C6H13NO3S (±0.5 kcal/mol):

isomer	relative enthalpy (kcal/mol)
CSCOC(=O)OCN(C)C	0.0
CS(=O)(=O)[C@H]1CCN(CO)C1	8.4
CO[C@H]1CNC[C@@H]1S(C)(=O)=O	16.0

C4H7BN2O2 (±0.19 kcal/mol):

isomer	relative enthalpy (kcal/mol)
C/N=C(\CC#N)B(O)O	0.0
C/N=C(/CC#N)B(O)O	3.2

C18H14N2O (±0.9 kcal/mol):

isomer	relative enthalpy (kcal/mol)
C=Cc1ccc2ccc(NC(=O)c3ccccn3)cc2c1	0.0
O=C(Nc1cccc2c1CC2)c1ccc2ccncc2c1	18.1
C=Cc1ccccc1CC(=O)c1cccc2nccnc12	23.0
c1ccc2c(c1)C[C@H](/N=N/c1ccc3ccccc3c1)O2	34.1